# Reaction energies (computed, gas phase, 298.15 K, ±0.4 to 1.2 kcal/mol)

| reaction | type | heat of reaction (kcal/mol) | ΔG (kcal/mol) |
| --- | --- | --- | --- |
| C=Cc1ccnc([N+](=O)[O-])c1 + C=CC=C = O=[N+]([O-])c1cc(C2CC=CCC2)ccn1 | Diels-Alder reaction with 1,3-butadiene | -38.4 | -23.5 |
| C=Cc1ccnc([N+](=O)[O-])c1 + Br = CC(Br)c1ccnc([N+](=O)[O-])c1 | addition of hydrogen bromide to the C=C bond | -15.5 | -4.3 |
| C=Cc1ccnc([N+](=O)[O-])c1 + 3 [H][H] = C=Cc1ccnc(N)c1 + 2 O | reduction of the nitro group with hydrogen | -117.4 | -114.0 |
| C=Cc1ccnc([N+](=O)[O-])c1 + O[N+](=O)[O-] = C=Cc1ccnc([N+](=O)[O-])c1[N+](=O)[O-] + O | nitration of the aromatic ring with nitric acid | -17.4 | -15.7 |
| CCOc1ncsc1F + ClCl = CC(Cl)Oc1ncsc1F + Cl | chlorination of a saturated carbon | -32.6 | -31.4 |
| CCOc1ncsc1F + O[N+](=O)[O-] = CCOc1nc([N+](=O)[O-])sc1F + O | nitration of the aromatic ring with nitric acid | -24.7 | -23.3 |
| CCOc1ncsc1F + C = CC + COc1ncsc1F | exchange of groups with methane | 5.9 | 5.1 |
| CCOc1ncsc1F + ClCl = Fc1scnc1OCCCl + Cl | chlorination of a saturated carbon | -27.0 | -26.0 |
| O=C(COc1ccccc1)C(O)c1cccs1 + ClCl = O=C(COc1cccc(Cl)c1)C(O)c1cccs1 + Cl | chlorination of the aromatic ring | -29.2 | -28.2 |
| O=C(COc1ccccc1)C(O)c1cccs1 + NO = ON=C(COc1ccccc1)C(O)c1cccs1 + O | oxime formation | -9.5 | -8.2 |
| O=C(COc1ccccc1)C(O)c1cccs1 + C = CC(=O)C(O)c1cccs1 + COc1ccccc1 | exchange of groups with methane | 3.0 | -0.8 |
| O=C(COc1ccccc1)C(O)c1cccs1 + ClCl = O=C(COc1ccccc1)C(O)(Cl)c1cccs1 + Cl | chlorination of a saturated carbon | -30.4 | -29.5 |
| Clc1ncc(Cc2ccccc2)cn1 + ClCl = Clc1ncc(C(Cl)c2ccccc2)cn1 + Cl | chlorination of a saturated carbon | -26.8 | -26.1 |
| Clc1ncc(Cc2ccccc2)cn1 + O[N+](=O)[O-] = O=[N+]([O-])c1cccc(Cc2cnc(Cl)nc2)c1 + O | nitration of the aromatic ring with nitric acid | -29.8 | -28.1 |
| Clc1ncc(Cc2ccccc2)cn1 + ClCl = Clc1ncc(Cc2ccccc2)c(Cl)n1 + Cl | chlorination of the aromatic ring | -31.1 | -30.4 |
| Clc1ncc(Cc2ccccc2)cn1 + O[N+](=O)[O-] = O=[N+]([O-])c1ccc(Cc2cnc(Cl)nc2)cc1 + O | nitration of the aromatic ring with nitric acid | -29.7 | -28.1 |
| CCC1CCN=N1 + ClCl = ClCCC1CCN=N1 + Cl | chlorination of a saturated carbon | -29.0 | -28.5 |
| CCC1CCN=N1 + C = CC + CC1CCN=N1 | exchange of groups with methane | 2.6 | 1.7 |
| CCC1CCN=N1 + ClCl = CC(Cl)C1CCN=N1 + Cl | chlorination of a saturated carbon | -31.1 | -30.4 |
| COC(=O)CNc1cccc(O)c1 + ClCl = COC(=O)CNc1cc(O)cc(Cl)c1 + Cl | chlorination of the aromatic ring | -29.6 | -29.1 |
| COC(=O)CNc1cccc(O)c1 + C = CNc1cccc(O)c1 + COC(C)=O | exchange of groups with methane | 3.9 | 0.9 |
| COC(=O)CNc1cccc(O)c1 + ClCl = O=C(CNc1cccc(O)c1)OCCl + Cl | chlorination of a saturated carbon | -27.1 | -26.2 |
| COC(=O)CNc1cccc(O)c1 + O = CO + O=C(O)CNc1cccc(O)c1 | hydrolysis of the C(=O)-O bond | 5.4 | 4.2 |
| CC(C)C(C#N)Cc1ccccc1 + ClCl = CC(C)C(C#N)Cc1ccccc1Cl + Cl | chlorination of the aromatic ring | -30.3 | -29.5 |
| CC(C)C(C#N)Cc1ccccc1 + O[N+](=O)[O-] = CC(C)C(C#N)Cc1cccc([N+](=O)[O-])c1 + O | nitration of the aromatic ring with nitric acid | -30.4 | -28.8 |
| CC(C)C(C#N)Cc1ccccc1 + O = CC(C)C(Cc1ccccc1)C(N)=O | addition of water to the C≡N bond | -16.1 | -4.7 |
| CC(C)C(C#N)Cc1ccccc1 + ClCl = CC(C)C(Cl)(C#N)Cc1ccccc1 + Cl | chlorination of a saturated carbon | -26.0 | -24.7 |
| CS(=O)(=O)CNC(=O)NCC=O + CN = CN=CCNC(=O)NCS(C)(=O)=O + O | imine formation with methylamine | -6.5 | -5.3 |
| CS(=O)(=O)CNC(=O)NCC=O + O = CS(=O)(=O)CNC(=O)O + NCC=O | hydrolysis of the C(=O)-N bond | 5.2 | 2.9 |
| CS(=O)(=O)CNC(=O)NCC=O + NO = CS(=O)(=O)CNC(=O)NCC=NO + O | oxime formation | -12.2 | -11.1 |
| CS(=O)(=O)CNC(=O)NCC=O + O = CS(=O)(=O)CNC(=O)NCC(O)O | hydration of the carbonyl group | -8.2 | 3.2 |
| CC(O)Br + C = CC + OCBr | exchange of groups with methane | 8.0 | 7.1 |
| CC(O)Br + ClCl = CC(O)(Cl)Br + Cl | chlorination of a saturated carbon | -29.1 | -28.3 |
| CC(O)Br = C=CO + Br | loss of hydrogen bromide | 18.0 | 7.7 |
| CC(O)Br + Cl = CC(O)Cl + Br | exchange of bromine for chlorine | 1.2 | 1.2 |
| CC(C)c1csc(C(Br)N(c2cccc(C=O)n2)C(C)C)c1 + CO = COC(O)c1cccc(N(C(C)C)C(Br)c2cc(C(C)C)cs2)n1 | addition of methanol to the carbonyl group | -10.7 | 2.3 |
| CC(C)c1csc(C(Br)N(c2cccc(C=O)n2)C(C)C)c1 + ClCl = CC(C)c1csc(C(Br)N(c2cccc(C=O)n2)C(C)(C)Cl)c1 + Cl | chlorination of a saturated carbon | -29.5 | -28.4 |
| CC(C)c1csc(C(Br)N(c2cccc(C=O)n2)C(C)C)c1 + C#N = CC(C)c1csc(C(Br)N(c2cccc(C(O)C#N)n2)C(C)C)c1 | addition of hydrogen cyanide to the carbonyl group | -12.8 | -1.5 |
| CC(C)c1csc(C(Br)N(c2cccc(C=O)n2)C(C)C)c1 + O = CC(C)c1csc(C(Br)N(c2cccc(C(O)O)n2)C(C)C)c1 | hydration of the carbonyl group | -6.2 | 5.6 |
| COCCCOP(=O)(OC)OC + O = COCCCO + COP(=O)(O)OC | hydrolysis of the phosphate | 1.4 | -0.5 |
| COCCCOP(=O)(OC)OC + O = CO + COCCCOP(=O)(O)OC | hydrolysis of the phosphate | 0.4 | 0.3 |
| COCCCOP(=O)(OC)OC + C = CCOC + CCOP(=O)(OC)OC | exchange of groups with methane | 2.4 | -0.9 |
| COCCCOP(=O)(OC)OC + C = CCCOC + COP(=O)(OC)OC | exchange of groups with methane | 5.8 | 2.9 |
| C=Cc1cccc(C(=O)CC(C)(C)C)c1 + CO = C=Cc1cccc(C(O)(CC(C)(C)C)OC)c1 | addition of methanol to the carbonyl group | -4.9 | 8.5 |
| C=Cc1cccc(C(=O)CC(C)(C)C)c1 + C = C=Cc1cccc(C=O)c1 + CCC(C)(C)C | exchange of groups with methane | 8.2 | 5.2 |
| C=Cc1cccc(C(=O)CC(C)(C)C)c1 + [H][H] = CCc1cccc(C(=O)CC(C)(C)C)c1 | hydrogenation of the C=C bond | -28.4 | -19.8 |
| C=Cc1cccc(C(=O)CC(C)(C)C)c1 + BrBr = CC(C)(C)CC(=O)c1cccc(C(Br)CBr)c1 | addition of bromine to the C=C bond | -26.5 | -14.2 |